Conformers, calculated (isolated molecules, atoms numbered as in the SMILES, hydrogens last, ±0.4 kJ/mol):

**FC(F)[C@@]12C[C@@H](F)N[C@H]3CCC[C@@H]3[C@H]1CCCS2**

| conformer | shape | energy above the lowest (kJ/mol) |
| --- | --- | --- |
| 1 | F1-C2-C4-C5 60°; C2 on C4 axial; C5 on C4 equatorial; C13 on C14 equatorial | 0.00 |
| 2 | F1-C2-C4-C5 48°; C2 on C4 axial; C5 on C4 equatorial; C13 on C14 equatorial | 4.98 |
| 3 | F1-C2-C4-C5 -81°; C2 on C4 axial; C5 on C4 equatorial; C13 on C14 equatorial | 8.16 |
| 4 | F1-C2-C4-C5 165°; C2 on C4 axial; C5 on C4 equatorial; C13 on C14 equatorial | 12.11 |
| 5 | F1-C2-C4-C5 47° | 17.56 |

**FC(F)[C@@]12C[C@@H](F)N[C@H]3CCC[C@H]3[C@H]1CCCS2**

| conformer | shape | energy above the lowest (kJ/mol) |
| --- | --- | --- |
| 1 | F1-C2-C4-C5 61°; C2 on C4 axial; C5 on C4 equatorial; C13 on C14 equatorial | 0.00 |
| 2 | F1-C2-C4-C5 167°; C2 on C4 axial; C5 on C4 equatorial; C13 on C14 equatorial | 17.72 |
| 3 | F1-C2-C4-C5 -74°; C2 on C4 axial; C5 on C4 equatorial; C13 on C14 equatorial | 25.89 |
| 4 | F1-C2-C4-C5 173° | 29.75 |

**C=C(C)CSCN**

| conformer | shape | energy above the lowest (kJ/mol) |
| --- | --- | --- |
| 1 | C1-C2-C4-S5 106°; C2-C4-S5-C6 -68°; C4-S5-C6-N7 -63°; S5-C6-N7-H17 175° | 0.00 |
| 2 | C1-C2-C4-S5 107°; C2-C4-S5-C6 166°; C4-S5-C6-N7 -72°; S5-C6-N7-H17 -52° | 6.64 |
| 3 | C1-C2-C4-S5 116°; C2-C4-S5-C6 101°; C4-S5-C6-N7 72°; S5-C6-N7-H17 -67° | 7.20 |
| 4 | C1-C2-C4-S5 111°; C2-C4-S5-C6 170°; C4-S5-C6-N7 180°; S5-C6-N7-H17 59° | 10.33 |
| 5 | C1-C2-C4-S5 109°; C2-C4-S5-C6 174°; C4-S5-C6-N7 63°; S5-C6-N7-H17 63° | 10.42 |

**C=C[C@@H](Cl)CC[N+](=O)[O-]**

| conformer | shape | energy above the lowest (kJ/mol) |
| --- | --- | --- |
| 1 | C1-C2-C3-Cl4 120°; C2-C3-C5-C6 -179°; C3-C5-C6-N7 -65°; C5-C6-N7-O8 161° | 0.00 |
| 2 | C1-C2-C3-Cl4 125°; C2-C3-C5-C6 64°; C3-C5-C6-N7 63°; C5-C6-N7-O8 57° | 1.72 |
| 3 | C1-C2-C3-Cl4 -5°; C2-C3-C5-C6 173°; C3-C5-C6-N7 -67°; C5-C6-N7-O8 160° | 2.53 |
| 4 | C1-C2-C3-Cl4 121°; C2-C3-C5-C6 66°; C3-C5-C6-N7 -75°; C5-C6-N7-O8 142° | 4.10 |
| 5 | C1-C2-C3-Cl4 119°; C2-C3-C5-C6 179°; C3-C5-C6-N7 -174°; C5-C6-N7-O8 -89° | 4.48 |

**CC[C@@H]1CN1C(C)=O**

| conformer | shape | energy above the lowest (kJ/mol) |
| --- | --- | --- |
| 1 | C1-C2-C3-C4 147°; C4-N5-C6-C7 143° | 0.00 |
| 2 | C1-C2-C3-C4 -88°; C4-N5-C6-C7 142° | 1.29 |
| 3 | C1-C2-C3-C4 28°; C4-N5-C6-C7 150° | 2.23 |
| 4 | C1-C2-C3-C4 -88°; C4-N5-C6-C7 -152° | 3.74 |
| 5 | C1-C2-C3-C4 163°; C4-N5-C6-C7 -155° | 7.89 |

**CC(=O)O[C@@H]1C[C@@H](Br)C(=O)O1**

| conformer | shape | energy above the lowest (kJ/mol) |
| --- | --- | --- |
| 1 | C1-C2-O4-C5 -175°; C2-O4-C5-C6 -162° | 0.00 |
| 2 | C1-C2-O4-C5 -177°; C2-O4-C5-C6 -85° | 1.92 |
| 3 | C1-C2-O4-C5 175°; C2-O4-C5-C6 57° | 2.05 |
| 4 | C1-C2-O4-C5 177°; C2-O4-C5-C6 58° | 2.07 |
| 5 | C1-C2-O4-C5 -177°; C2-O4-C5-C6 -81° | 5.31 |